Enthalpies of isomers of C7H10O3, computed (isolated molecules, 298.15 K, ±0.2 kcal/mol):

isomer: relative enthalpy (kcal/mol)
- C=COC/C=C/OC(C)=O: 0.0
- C=COC/C=C\OC(C)=O: 0.2